Geometry and vibrations of Cn1nnnc1CCl, C3H5ClN4 (calculated, isolated molecules, Å, at the energy minimum)

Frequencies (harmonic, cm-1): 68, 88, 131, 216, 249, 346, 412, 660, 702, 725, 770, 788, 930, 1006, 1047, 1115, 1158, 1176, 1248, 1282, 1308, 1324, 1455, 1480, 1497, 1508, 1523, 1580, 3073, 3101, 3155, 3177, 3181
Zero-point energy: 2.571 eV
Entropy at 298.15 K (vibrations below 60 cm^-1 counted as 60): 368.0 J/(mol K)
Rotational constants (GHz): 3.362, 1.281, 1.012

13
Cn1nnnc1CCl
N -2.251 0.840 0.797
N -0.512 0.531 -0.366
C 0.630 -1.260 0.979
N -1.527 -0.115 1.429
H -0.113 1.209 -2.262
H 0.381 -1.798 1.886
H 0.775 -1.959 0.160
Cl 2.193 -0.433 1.239
H 1.217 1.442 -1.101
H 0.875 -0.174 -1.744
N -1.651 1.239 -0.274
C 0.433 0.769 -1.436
C -0.451 -0.292 0.692